## Computed reaction thermochemistry (isolated molecules, 298.15 K, ±0.7 kcal/mol)

reaction	type	ΔH (kcal/mol)	Gibbs energy of reaction (kcal/mol)
CC(=O)NC1CCN(CO)C1 + ClCl (chlorine) ⇌ CC(=O)NC1CCN(C(O)Cl)C1 + Cl (hydrogen chloride)	chlorination of a saturated carbon	-33.7	-33.6
CC(=O)NC1CCN(Cc2ccccc2)C1 + ClCl (chlorine) ⇌ CC(=O)NC1CN(Cc2ccccc2)CC1Cl + Cl (hydrogen chloride)	chlorination of a saturated carbon	-28.7	-27.8
CC(=O)NC1CCN(Cl)C1 + C (methane) ⇌ CC (ethane) + O=CNC1CCN(Cl)C1	exchange of groups with methane	8.7	8.4
CC(=O)NC1CCN(N)C1 + ClCl (chlorine) ⇌ CC(=O)NC1CCN(N)C1Cl + Cl (hydrogen chloride)	chlorination of a saturated carbon	-36.7	-35.9
CC(=O)NC1CCN(O)C1 + ClCl (chlorine) ⇌ CC(=O)NC1CCN(O)C1Cl + Cl (hydrogen chloride)	chlorination of a saturated carbon	-32.0	-31.5
CC(=O)NC1CCN(OC(C)=O)C1 + C (methane) ⇌ CC (ethane) + CC(=O)NC1CCN(OC=O)C1	exchange of groups with methane	9.4	9.6
CC(=O)NC1CCN([N+](=O)[O-])C1 + ClCl (chlorine) ⇌ CC(=O)NC1CC(Cl)N([N+](=O)[O-])C1 + Cl (hydrogen chloride)	chlorination of a saturated carbon	-30.6	-29.8
CC(=O)NC1CCN(c2ccccc2)C1 + O[N+](=O)[O-] (nitric acid) ⇌ CC(=O)NC1CCN(c2cccc([N+](=O)[O-])c2)C1 + O (water)	nitration of the aromatic ring with nitric acid	-30.9	-29.9